# Reaction enthalpies from bond strengths (computed, isolated molecules, 298.15 K, bond dissociation enthalpies in kJ/mol, ±2 kJ/mol)

C#Cc1c[nH]c(N(C)C)n1 + water (O) → hydroxyacetylene (C#CO) + CN(C)c1ncc[nH]1; broken C-C in C#Cc1c[nH]c(N(C)C)n1 606.0, O-H in water (O) 496.4; formed C-O in hydroxyacetylene (C#CO) 512.3, C-H in CN(C)c1ncc[nH]1 491.6; ΔH 1102.4 - 1003.9 = 98.5 kJ/mol

CC(=O)Nc1ccc(C(=O)O)nn1 + hydrogen bromide (Br) → CC(=O)Br + Nc1ccc(C(=O)O)nn1; broken C-N in CC(=O)Nc1ccc(C(=O)O)nn1 375.5, Br-H in hydrogen bromide (Br) 364.7; formed C-Br in CC(=O)Br 290.0, N-H in Nc1ccc(C(=O)O)nn1 413.2; ΔH 740.2 - 703.2 = 37.0 kJ/mol

CN(C)c1cc(N(C)C)on1 + hydrogen chloride (Cl) → CN(C)c1cc(N(C)CCl)on1 + hydrogen ([H][H]); broken C-H in CN(C)c1cc(N(C)C)on1 387.6, Cl-H in hydrogen chloride (Cl) 431.1; formed C-Cl in CN(C)c1cc(N(C)CCl)on1 331.9, H-H in hydrogen ([H][H]) 435.4; ΔH 818.7 - 767.3 = 51.4 kJ/mol

CCc1cc(N)[nH]n1 + hydrogen bromide (Br) → NBr + CCc1cc[nH]n1; broken N-C in CCc1cc(N)[nH]n1 453.1, Br-H in hydrogen bromide (Br) 364.7; formed N-Br in NBr 217.8, C-H in CCc1cc[nH]n1 498.0; ΔH 817.8 - 715.8 = 102.0 kJ/mol

NC(Cc1ccccc1)Cc1ccccc1 + bromine (BrBr) → bromobenzene (Brc1ccccc1) + NC(CBr)Cc1ccccc1; broken C-C in NC(Cc1ccccc1)Cc1ccccc1 438.7, Br-Br in bromine (BrBr) 192.5; formed C-Br in bromobenzene (Brc1ccccc1) 343.3, C-Br in NC(CBr)Cc1ccccc1 303.9; ΔH 631.2 - 647.2 = -16.0 kJ/mol